Distorted molecules, calculated positions (Å), displacements from the relaxed shape (Å), forces (eV/Å, ±0.009) and work on the way back, half of force times distance (eV). Atoms in the order of the SMILES, hydrogens last

CS(=O)(=O)CC(O)(O)[N+](=O)[O-]

atom  x (Å)   y (Å)   z (Å)   dx (Å)  dy (Å)  dz (Å)  Fx (eV/Å)  Fy (eV/Å)  Fz (eV/Å)  work (eV)
C1    -1.760  0.086   1.369   0.052   -0.154  -0.154  -5.020     3.162      3.088      0.612
S2    -0.568  1.144   0.925   0.024   -0.180  0.059   1.026      3.423      -3.238     0.391
O3    0.580   1.284   1.766   0.016   0.008   0.037   0.381      -1.900     0.478      -0.004
O4    -1.191  2.394   0.713   0.018   -0.186  0.135   -1.323     1.313      -0.484     0.167
C5    -0.185  0.532   -0.704  -0.087  -0.086  -0.007  6.553      3.296      -0.494     0.425
C6    0.854   -0.716  -0.597  0.013   -0.150  -0.048  3.529      15.168     -2.344     1.058
O7    0.275   -1.550  -0.041  0.113   0.063   -0.061  -3.846     -14.411    4.876      0.820
O8    2.051   -0.283  0.026   0.013   -0.008  -0.027  0.737      -0.688     -1.223     -0.024
N9    1.277   -0.861  -1.939  -0.017  0.161   0.022   1.865      -10.163    -1.734     0.853
O10   1.247   -0.222  -2.903  -0.058  -0.024  -0.050  0.130      1.933      -1.080     0.000
O11   1.607   -2.337  -1.982  -0.028  -0.150  0.062   -0.643     4.830      -0.188     0.359
H12   -1.313  -0.706  1.767   0.070   0.044   0.126   1.065      -4.229     0.928      -0.003
H13   -2.013  0.664   2.346   0.071   -0.006  -0.138  0.286      -0.752     -0.892     -0.074
H14   -2.860  0.123   0.973   -0.192  -0.109  0.118   2.675      -0.457     -0.301     0.250
H15   -1.049  0.322   -1.171  -0.056  -0.026  0.081   -3.053     -1.076     -1.544     -0.037
H16   0.405   1.480   -1.489  -0.007  0.049   -0.282  -1.888     -2.715     2.972      0.479
H17   0.912   -2.467  -0.229  0.164   -0.086  -0.208  -2.143     2.796      0.456      0.343
H18   1.841   0.319   0.732   0.001   0.048   -0.102  -0.330     0.470      0.724      0.026

Sum of the work: 5.641 eV. Energy above the relaxed shape: 6.123 eV

COC(=O)CC(=O)OC(=O)CCCO

atom  x (Å)   y (Å)   z (Å)   dx (Å)  dy (Å)  dz (Å)  Fx (eV/Å)  Fy (eV/Å)  Fz (eV/Å)  work (eV)
C1    -1.490  2.346   2.883   -0.011  0.050   -0.061  -2.055     -0.151     1.090      0.026
O2    -1.617  2.590   1.442   -0.010  0.032   -0.097  0.393      9.389      7.243      0.203
C3    -1.683  1.672   0.750   0.026   0.206   -0.029  -0.605     -15.953    -5.088     1.577
O4    -1.656  0.378   1.212   0.047   0.037   0.000   -0.111     5.725      -2.244     -0.103
C5    -1.848  1.998   -0.754  -0.001  0.139   -0.084  2.693      -5.056     2.017      0.437
C6    -1.978  0.776   -1.730  0.030   0.063   -0.093  10.453     1.765      9.719      0.240
O7    -2.856  0.688   -2.337  -0.001  -0.005  0.140   -11.576    -1.515     -9.085     0.626
O8    -1.087  -0.373  -1.655  0.097   0.009   -0.130  -1.136     1.011      0.116      0.058
C9    0.001   -0.350  -0.933  -0.036  -0.020  -0.036  5.052      4.955      -1.084     0.121
O10   0.788   0.801   -0.888  0.122   0.119   -0.120  -4.365     -6.414     0.294      0.666
C11   0.385   -1.778  -0.495  -0.053  -0.077  -0.048  4.630      2.573      -5.827     0.082
C12   1.778   -1.710  0.033   -0.082  0.042   -0.052  3.849      0.927      2.012      0.191
C13   2.945   -1.489  -1.042  0.043   0.138   -0.028  2.154      -15.876    8.979      1.175
O14   2.813   -2.747  -1.935  0.027   -0.089  0.051   -2.059     6.797      -2.222     0.387
H15   -1.469  3.338   3.426   -0.076  0.070   0.014   0.442      -1.228     -1.064     0.067
H16   -0.671  1.658   2.969   -0.078  -0.038  -0.163  0.600      0.211      0.438      0.063
H17   -2.407  1.760   3.264   -0.051  -0.006  -0.043  1.298      0.994      -0.933     0.016
H18   -0.940  2.444   -0.863  0.033   -0.003  0.081   2.052      2.203      -1.277     0.021
H19   -2.713  2.474   -0.684  0.014   -0.014  0.100   -3.459     2.688      -1.084     0.097
H20   -0.252  -1.930  0.182   0.039   0.055   -0.132  -5.059     -1.759     5.626      0.518
H21   0.226   -2.537  -1.341  -0.078  -0.153  -0.056  0.408      1.378      1.069      0.151
H22   2.028   -0.820  0.821   0.014   0.135   0.007   -1.333     -1.878     -1.705     0.142
H23   2.118   -2.629  0.582   0.112   0.071   -0.026  -0.771     0.609      -0.441     0.016
H24   3.910   -1.692  -0.432  0.006   -0.075  0.146   -1.386     1.492      -1.512     0.170
H25   2.707   -0.777  -1.495  -0.061  -0.083  0.062   -2.258     10.918     -7.569     0.619
H26   3.131   -3.518  -1.641  0.089   -0.032  -0.065  2.150      -3.806     2.529      -0.074

Sum of the work: 7.492 eV. Energy above the relaxed shape: 7.458 eV

C1CC(N2CCN=N2)C1

atom  x (Å)   y (Å)   z (Å)   dx (Å)  dy (Å)  dz (Å)  Fx (eV/Å)  Fy (eV/Å)  Fz (eV/Å)  work (eV)
C1    -0.667  2.468   0.328   0.036   -0.036  0.005   0.323      1.729      -0.351     0.026
C2    -1.122  1.084   0.496   0.032   0.037   -0.077  -1.953     -3.196     3.935      0.242
C3    -0.150  0.617   -0.541  -0.007  -0.008  -0.017  -0.341     -0.669     -0.569     -0.009
N4    0.592   -0.566  -0.398  -0.009  0.043   0.008   0.134      -3.460     -0.442     0.077
C5    -0.144  -1.916  -0.632  -0.020  -0.053  -0.032  2.164      2.998      6.307      0.202
C6    0.856   -2.799  0.228   0.058   0.006   0.079   -4.033     -0.983     -4.507     0.298
N7    1.489   -1.960  1.039   0.016   -0.049  -0.085  2.169      3.375      4.049      0.237
N8    1.348   -0.739  0.773   0.026   -0.012  0.005   -0.400     -0.480     -0.827     0.004
C9    0.589   1.855   -0.340  -0.008  -0.098  -0.033  3.203      3.647      1.865      0.222
H10   -0.602  3.191   1.148   0.003   0.039   -0.041  0.274      -0.620     0.130      0.014
H11   -1.271  2.963   -0.391  0.061   -0.029  0.029   -0.513     0.477      -0.959     0.036
H12   -0.754  0.680   1.530   0.059   -0.015  -0.017  -0.583     0.584      -1.673     0.007
H13   -2.193  0.758   0.423   0.011   -0.041  -0.013  0.794      0.615      -0.043     0.008
H14   -0.623  0.636   -1.514  0.002   0.024   -0.013  -0.020     -0.256     -0.355     0.001
H15   -1.095  -1.759  -0.166  0.023   0.051   -0.027  -0.832     -0.397     0.299      0.024
H16   -0.232  -2.152  -1.571  -0.009  -0.059  0.084   -0.206     -1.198     -5.138     0.180
H17   1.534   -3.154  -0.483  -0.040  0.067   0.012   1.410      -0.872     -1.115     0.064
H18   0.347   -3.651  0.614   0.043   -0.037  -0.063  -0.080     -0.461     1.027      0.026
H19   1.428   1.818   0.491   0.053   -0.010  0.048   -1.587     -0.375     -1.853     0.085
H20   0.974   2.422   -1.201  -0.030  -0.028  -0.017  0.074      -0.460     0.221      -0.003

Sum of the work: 1.741 eV. Energy above the relaxed shape: 1.667 eV

COC(=O)/C(C)=C/SC

atom  x (Å)   y (Å)   z (Å)   dx (Å)  dy (Å)  dz (Å)  Fx (eV/Å)  Fy (eV/Å)  Fz (eV/Å)  work (eV)
C1    -1.452  3.149   -0.950  -0.005  0.014   0.011   0.108      -1.161     -2.067     0.020
O2    -0.570  2.305   -0.257  -0.028  0.005   -0.023  1.339      -0.550     1.016      0.032
C3    -0.636  0.962   -0.516  0.031   -0.025  -0.014  -1.376     2.137      -0.125     0.047
O4    -1.467  0.577   -1.302  0.004   0.023   -0.007  0.138      -0.957     -0.278     0.010
C5    0.284   0.218   0.319   -0.006  0.037   0.028   0.291      -3.190     -1.254     0.077
C6    1.237   0.869   1.216   0.009   0.009   -0.024  0.171      -0.430     2.440      0.030
C7    0.272   -1.155  0.083   0.035   -0.009  -0.009  -0.773     2.394      0.016      0.024
S8    1.232   -2.304  0.877   -0.013  0.005   -0.016  0.594      -0.176     0.546      0.009
C9    0.620   -3.806  0.123   -0.008  0.008   0.005   0.350      0.069      0.302      0.000
H10   -1.226  4.142   -0.663  0.003   -0.005  -0.021  0.262      0.836      0.313      0.005
H11   -1.267  3.009   -2.062  0.020   -0.016  -0.031  -0.540     0.310      1.270      0.028
H12   -2.467  2.892   -0.695  0.008   0.022   0.033   -0.399     0.001      -0.161     0.004
H13   1.869   0.088   1.757   0.012   -0.043  0.009   -0.746     1.040      -0.730     0.030
H14   0.655   1.416   2.006   -0.025  -0.012  0.016   0.750      -0.267     -0.637     0.013
H15   1.890   1.561   0.715   0.017   -0.001  0.002   0.199      0.315      -0.179     -0.001
H16   -0.457  -1.518  -0.636  0.025   0.018   -0.018  0.077      -0.013     0.036      -0.001
H17   0.755   -3.747  -0.931  -0.015  0.028   0.027   0.167      -0.048     -0.824     0.013
H18   1.232   -4.610  0.520   0.021   0.026   -0.006  -0.147     -0.105     0.032      0.003
H19   -0.420  -3.945  0.336   0.001   0.021   -0.021  -0.464     -0.204     0.283      0.005

Sum of the work: 0.349 eV. Energy above the relaxed shape: 0.355 eV